# Electron affinities of radicals, calculated (isolated molecules, 298.15 K, machine-learned potential, ±3 kJ/mol)

{"radical": "O=C(NC=Cc1ncccc1C=NO)[C]1CCCCCC1", "anion": "O=C(NC=Cc1ncccc1C=NO)[C-]1CCCCCC1", "electron_affinity_kj_per_mol": 148.0}
{"radical": "[O]N=Cc1cccnc1C=CNC(=O)C1CCCCCC1", "anion": "O=C(NC=Cc1ncccc1C=N[O-])C1CCCCCC1", "electron_affinity_kj_per_mol": 203.4}
{"radical": "O=C([N]C=Cc1ncccc1C=NO)C1CCCCCC1", "anion": "O=C([N-]C=Cc1ncccc1C=NO)C1CCCCCC1", "electron_affinity_kj_per_mol": 268.2}
{"radical": "O=S(=O)([N]CO)c1ccccc1", "anion": "O=S(=O)([N-]CO)c1ccccc1", "electron_affinity_kj_per_mol": 337.7}